# Electron affinities of radicals, calculated (isolated molecules, 298.15 K, machine-learned potential, ±0.02 eV)

radical: anion; electron affinity (eV)
- [O]C(=O)CCC(O)c1ccccc1: O=C([O-])CCC(O)c1ccccc1; 3.951
- O=C(O)[CH]CC(O)c1ccccc1: O=C(O)[CH-]CC(O)c1ccccc1; 2.286
- [O]C(CCC(=O)O)c1ccccc1: O=C(O)CCC([O-])c1ccccc1; 2.490
- [C]#CCN=CCC(C)C: [C-]#CCN=CCC(C)C; 3.250
- [C]#CC1CC(=O)N(N(C)C)C1: [C-]#CC1CC(=O)N(N(C)C)C1; 3.281
- C#CC1[CH]C(=O)N(N(C)C)C1: C#CC1[CH-]C(=O)N(N(C)C)C1; 1.904
- [O]C(=O)c1c[nH]c(S)n1: O=C([O-])c1c[nH]c(S)n1; 3.435
- O=C(O)C1=C[N]C(S)=N1: O=C(O)c1c[n-]c(S)n1; 3.433
- O=C(O)c1c[nH]c([S])n1: O=C(O)c1c[nH]c([S-])n1; 3.092
- C=CCOC(=N)Cc1ccc([NH])cc1: C=CCOC(=N)Cc1ccc([NH-])cc1; 1.886
- C=C[N]c1nc(OCCB(O)O)c(B(O)O)nc1SC: C=C[N-]c1nc(OCCB(O)O)c(B(O)O)nc1SC; 2.817
- C=CNc1nc(OCCB([O])O)c(B(O)O)nc1SC: C=CNc1nc(OCCB([O-])O)c(B(O)O)nc1SC; 3.752
- C=CNc1nc(OCCB(O)O)c(B([O])O)nc1SC: C=CNc1nc(OCCB(O)O)c(B([O-])O)nc1SC; 3.856